# Conformers of CN(/C=C\N)CBr (calculated, isolated molecules, atoms numbered as in the SMILES, hydrogens last, machine-learned potential, ±0.4 kJ/mol)

conformer: shape, relative energy (kJ/mol)
1: C1-N2-C3-C4 81°; C3-C4-N5-H13 23°; C1-N2-C6-Br7 67°, 0.00
2: C1-N2-C3-C4 -143°; C3-C4-N5-H13 22°; C1-N2-C6-Br7 -65°, 1.06
3: C1-N2-C3-C4 -53°; C3-C4-N5-H13 -163°; C1-N2-C6-Br7 71°, 6.35
4: C1-N2-C3-C4 146°; C3-C4-N5-H13 -162°; C1-N2-C6-Br7 -75°, 10.94